Conformers of N[C@@H]1CCCC[C@@H]([C@H](Cc2c[nH]nn2)OC(F)(F)F)SC1, computed (isolated molecules, atoms numbered as in the SMILES, hydrogens last, machine-learned potential, ±0.004 eV)

| conformer | shape | energy above the lowest (eV) |
| --- | --- | --- |
| 1 | H22-N1-C2-C3 63°; C6-C7-C8-C9 65°; C7-C8-C9-C10 -68°; C8-C9-C10-C11 -64°; C7-C8-O15-C16 -115° | 0.000 |
| 2 | H22-N1-C2-C3 -58°; C6-C7-C8-C9 -175°; C7-C8-C9-C10 54°; C8-C9-C10-C11 -116°; C7-C8-O15-C16 -133° | 0.018 |
| 3 | H22-N1-C2-C3 -53°; C6-C7-C8-C9 -168°; C7-C8-C9-C10 73°; C8-C9-C10-C11 108°; C7-C8-O15-C16 -134° | 0.027 |
| 4 | H22-N1-C2-C3 -58°; C6-C7-C8-C9 48°; C7-C8-C9-C10 58°; C8-C9-C10-C11 73°; C7-C8-O15-C16 -108° | 0.045 |
| 5 | H22-N1-C2-C3 65°; C6-C7-C8-C9 -53°; C7-C8-C9-C10 -57°; C8-C9-C10-C11 -75°; C7-C8-O15-C16 -137° | 0.068 |